# Calculated enthalpies of isomers (isolated molecules, 298.15 K)

## C8H6BrNO3 (±0.6 kcal/mol)

isomer	enthalpy above the lowest of these (kcal/mol)
CC(=O)c1cccc(Br)c1[N+](=O)[O-]	63.6
COC(=O)c1cc(Br)cc(C=O)n1	0.0

## C9H10FN (±0.2 kcal/mol)

isomer	enthalpy above the lowest of these (kcal/mol)
C/C=C\c1ncc(F)cc1C	2.4
C/C=C/c1ncc(F)cc1C	0.0

## C9H13N3O (±0.6 kcal/mol)

isomer	enthalpy above the lowest of these (kcal/mol)
CC(=O)N[C@@H](N)Cc1ccncc1	3.0
CC(=O)Nc1cc(N)cc(CN)c1	0.0

## C15H26N6OS (±0.3 kcal/mol)

isomer	enthalpy above the lowest of these (kcal/mol)
C/C=C/[C@@]1(N)C[C@H](/C=C(\NCN(C)C)c2nnon2)[C@H](CC)S1	1.7
C/C=C/[C@@]1(N)C[C@@H](/C=C(/NCN(C)C)c2nnon2)[C@H](CC)S1	1.4
C/C=C/[C@@]1(N)C[C@H](/C=C(/NCN(C)C)c2nnon2)[C@H](CC)S1	1.0
C/C=C/[C@@]1(N)C[C@H](/C=C(\NCN(C)C)c2nnon2)[C@@H](CC)S1	0.0